## Bonds broken and formed, calculated (isolated molecules, 298.15 K, bond dissociation enthalpies in kJ/mol, machine-learned potential, ±2 kJ/mol)

CC1CCC(C(C)C)CC1 + ClCl → CCl + CC1CCC(C(C)Cl)CC1; broken C-C in CC1CCC(C(C)C)CC1 364, Cl-Cl in ClCl 242; formed C-Cl in CCl 350, C-Cl in CC1CCC(C(C)Cl)CC1 356; ΔH 606 - 706 = -100 kJ/mol

CC1CCC(CN)CC1 + Cl → CCl + NCC1CCCCC1; broken C-C in CC1CCC(CN)CC1 374, Cl-H in Cl 431; formed C-Cl in CCl 350, C-H in NCC1CCCCC1 415; ΔH 805 - 765 = 40 kJ/mol

CC1CCC(O)CC1 + OO → CC1CCC(O)C(O)C1 + O; broken C-H in CC1CCC(O)CC1 417, O-O in OO 210; formed C-O in CC1CCC(O)C(O)C1 410, H-O in O 496; ΔH 627 - 906 = -279 kJ/mol

CCC1CCC(C)CC1 + Br → CC1CCC(CCBr)CC1 + [H][H]; broken C-H in CCC1CCC(C)CC1 424, Br-H in Br 365; formed C-Br in CC1CCC(CCBr)CC1 298, H-H in [H][H] 435; ΔH 789 - 733 = 56 kJ/mol

CCC1CCC(CC)CC1 + N → CCC1CCC(CN)CC1 + C; broken C-C in CCC1CCC(CC)CC1 373, N-H in N 449; formed C-N in CCC1CCC(CN)CC1 357, C-H in C 438; ΔH 822 - 795 = 27 kJ/mol

CCC1CCC(SC)CC1 + Br → CSC1CCC(Br)CC1 + CC; broken C-C in CCC1CCC(SC)CC1 368, Br-H in Br 365; formed C-Br in CSC1CCC(Br)CC1 302, C-H in CC 423; ΔH 733 - 725 = 8 kJ/mol